Distorted molecules: calculated positions (Å), relaxed positions (Å), forces (eV/Å, ±0.009) and work on the way back, half of force times distance (eV); atoms in the order of the SMILES, hydrogens last

O=P(O)(O)O/C=C\c1ccc(Cl)cc1:

atom x y z x0 y0 z0 Fx Fy Fz work
O1 -0.062 -3.823 -2.117 -0.062 -3.823 -2.117 0.025 0.014 0.020 0.000
P2 0.593 -3.164 -0.998 0.593 -3.164 -0.998 -0.060 -0.117 -0.010 0.000
O3 0.244 -3.718 0.434 0.244 -3.718 0.434 0.030 0.076 -0.032 0.000
O4 2.165 -3.175 -0.998 2.165 -3.175 -0.998 -0.015 0.022 0.012 0.000
O5 0.290 -1.619 -0.832 0.290 -1.619 -0.832 -0.253 0.439 0.092 0.000
C6 -0.985 -1.143 -1.083 -0.985 -1.143 -1.083 -1.247 1.282 0.092 0.000
C7 -1.467 0.085 -0.710 -1.387 0.066 -0.686 6.054 -2.147 1.459 0.280
C8 -0.677 1.097 0.070 -0.677 1.097 0.070 -1.125 -0.182 -0.527 0.000
C9 0.618 0.950 0.585 0.618 0.950 0.585 -0.097 -0.203 -0.136 0.000
C10 1.219 1.976 1.301 1.219 1.976 1.301 -0.076 0.007 -0.021 0.000
C11 0.531 3.163 1.509 0.531 3.163 1.509 -0.018 0.018 0.004 0.000
Cl12 1.281 4.440 2.406 1.281 4.440 2.406 0.006 0.003 -0.002 0.000
C13 -0.753 3.340 1.011 -0.753 3.340 1.011 0.009 0.012 0.010 0.000
C14 -1.344 2.306 0.299 -1.344 2.306 0.299 0.138 0.103 0.100 0.000
H15 -0.001 -4.645 0.405 -0.001 -4.645 0.405 -0.014 -0.045 0.001 0.000
H16 2.521 -3.151 -1.890 2.521 -3.151 -1.890 0.006 0.001 -0.009 0.000
H17 -1.613 -1.810 -1.656 -1.613 -1.810 -1.656 0.080 -0.145 -0.038 0.000
H18 -2.398 0.312 -0.984 -2.398 0.312 -0.984 -3.464 0.841 -1.024 0.000
H19 1.160 0.031 0.431 1.160 0.031 0.431 0.016 -0.002 0.007 0.000
H20 2.215 1.856 1.700 2.215 1.856 1.700 0.014 -0.004 -0.003 0.000
H21 -1.276 4.268 1.182 -1.276 4.268 1.182 -0.001 0.013 0.006 0.000
H22 -2.345 2.438 -0.087 -2.345 2.438 -0.087 -0.008 0.016 0.001 0.000

Sum of the work: 0.280 eV. Energy above the relaxed shape: 0.269 eV

CN(CC(C)(C)C)C(=O)CC#N:

atom x y z x0 y0 z0 Fx Fy Fz work
C1 0.897 -0.784 1.699 0.909 -0.801 1.717 1.516 -0.006 0.006 0.009
N2 -0.229 -0.704 0.825 -0.257 -0.703 0.850 -2.512 0.956 1.048 0.049
C3 -0.134 -1.046 -0.556 -0.121 -1.049 -0.561 2.629 -1.024 -0.465 0.020
C4 0.374 0.051 -1.492 0.357 0.087 -1.477 -1.470 1.751 0.087 0.045
C5 -0.618 1.264 -1.383 -0.586 1.284 -1.383 1.227 0.384 -0.209 0.023
C6 0.312 -0.442 -2.933 0.346 -0.466 -2.901 3.047 -1.415 1.350 0.090
C7 1.781 0.526 -1.151 1.774 0.526 -1.119 -0.200 -1.203 2.250 0.037
C8 -1.499 -0.363 1.309 -1.489 -0.368 1.305 -0.134 -0.890 -2.018 0.006
O9 -2.536 -0.407 0.615 -2.492 -0.354 0.613 1.952 0.208 1.218 0.047
C10 -1.576 -0.010 2.767 -1.603 0.010 2.787 -1.149 0.449 1.384 0.034
C11 -0.823 1.197 3.146 -0.832 1.205 3.120 -0.018 -0.208 -0.475 0.005
N12 -0.212 2.162 3.328 -0.206 2.147 3.359 -0.048 -0.065 0.144 0.003
H13 1.691 -1.359 1.202 1.670 -1.370 1.193 -0.276 0.279 0.005 0.001
H14 0.693 -1.336 2.602 0.671 -1.332 2.637 -0.321 -0.128 0.379 0.010
H15 1.326 0.189 1.982 1.321 0.175 1.973 -0.214 -0.238 -0.149 0.003
H16 0.609 -1.901 -0.619 0.577 -1.886 -0.630 -0.883 0.640 -0.044 0.019
H17 -1.086 -1.377 -0.864 -1.099 -1.388 -0.899 -1.084 -0.412 -0.482 0.018
H18 -1.642 1.007 -1.622 -1.609 0.998 -1.624 -0.131 -0.221 -0.039 -0.001
H19 -0.592 1.711 -0.379 -0.582 1.709 -0.379 -0.032 -0.146 -0.241 0.000
H20 -0.270 2.040 -2.098 -0.265 2.063 -2.076 -0.289 -0.352 0.426 0.000
H21 0.692 0.298 -3.610 0.691 0.293 -3.604 -0.028 0.406 -0.356 -0.002
H22 1.044 -1.324 -2.972 1.003 -1.332 -2.993 -1.080 0.919 -0.343 0.022
H23 -0.647 -0.761 -3.181 -0.660 -0.768 -3.195 -1.597 -0.525 -0.602 0.016
H24 1.848 0.987 -0.125 1.817 0.976 -0.129 -0.256 -0.419 -0.954 0.008
H25 2.449 -0.352 -1.125 2.470 -0.316 -1.149 -0.004 0.400 -0.196 0.010
H26 2.146 1.250 -1.820 2.124 1.273 -1.833 0.422 0.824 -1.083 0.012
H27 -2.653 0.175 3.002 -2.656 0.197 2.972 0.862 -0.122 -0.318 0.002
H28 -1.271 -0.837 3.424 -1.277 -0.808 3.429 0.071 0.156 -0.324 0.001

Sum of the work: 0.487 eV. Energy above the relaxed shape: 0.489 eV